Enthalpies of isomers, calculated (gas phase, 298.15 K)

C16H24N2O (±1.2 kJ/mol):

| isomer | ΔH relative to the lowest isomer listed (kJ/mol) |
| --- | --- |
| C#C[C@H]1CCC[C@H]2CC[C@@H](C#N)C[C@H]2N[C@@H]1OCC | 0 |
| C#C[C@H]1CCC[C@H]2CC[C@@H](C#N)C[C@@H]2N[C@@H]1OCC | 12 |
| C#C[C@H]1CCC[C@@H]2CC[C@H](C#N)C[C@H]2N[C@@H]1OCC | 12 |
| C#C[C@H]1CCC[C@H]2CC[C@H](C#N)C[C@@H]2N[C@H]1OCC | 14 |

C8H10F2O (±0.9 kJ/mol):

| isomer | ΔH relative to the lowest isomer listed (kJ/mol) |
| --- | --- |
| CC(=O)/C=C/[C@H]1C[C@@H]1C(F)F | 0 |
| CC(=O)/C=C\[C@H]1C[C@@H]1C(F)F | 1 |
| CC(=O)/C=C/[C@H]1C[C@H]1C(F)F | 1 |
| CC(=O)/C=C\[C@H]1C[C@H]1C(F)F | 8 |

C13H14O2 (±1 kJ/mol):

| isomer | ΔH relative to the lowest isomer listed (kJ/mol) |
| --- | --- |
| C=C(CO/C=C\c1ccccc1)C(C)=O | 0 |
| C=C(CO/C=C/c1ccccc1)C(C)=O | 0 |

C9H19N3Si (±2 kJ/mol):

| isomer | ΔH relative to the lowest isomer listed (kJ/mol) |
| --- | --- |
| CC(C)c1nc[nH]c1[Si](C)(C)CN | 0 |
| CN(C)c1c(N)ccn1[Si](C)(C)C | 15 |
| CC(C)(C[Si](C)(C)C)n1nccn1 | 71 |
| CCC[Si](C)(C)CCn1nccn1 | 100 |

C4H10FNO (±1.4 kJ/mol):

| isomer | ΔH relative to the lowest isomer listed (kJ/mol) |
| --- | --- |
| NC[C@H](F)CCO | 0 |
| CO[C@H](N)CCF | 22 |

C15H16N2OS (±1.2 kJ/mol):

| isomer | ΔH relative to the lowest isomer listed (kJ/mol) |
| --- | --- |
| C/C(=C/C[C@H]1[C@@H](C#N)[C@@H]1C(N)=O)c1cccc(S)c1 | 0 |
| C/C(=C/C[C@H]1[C@H](C#N)[C@H]1C(N)=O)c1cccc(S)c1 | 12 |
| C/C(=C/C[C@H]1[C@@H](C#N)[C@H]1C(N)=O)c1cccc(S)c1 | 12 |
| C/C(=C/C[C@H]1[C@H](C#N)[C@@H]1C(N)=O)c1cccc(S)c1 | 17 |